**Calculated geometry of C/C=C/c1cccc(-c2ccc(Cl)cc2)c1, C15H13Cl (isolated molecules, Å, at the energy minimum)**

29
C15H13Cl
C -0.2371 -2.6199 -1.0698
C 0.2903 -0.4378 -0.2206
H -0.6023 4.5115 0.0810
C -2.6344 1.3863 1.0782
C 4.5671 -1.8991 -0.1202
H 4.9415 -2.1955 0.8604
C -1.4929 1.2286 0.2881
C -3.0419 2.6416 1.5103
C -0.7668 2.3698 -0.0620
H -2.3223 -3.0385 -1.3368
H -3.9194 2.7578 2.1286
H -3.0585 -0.8172 -0.5535
H -3.1998 0.5151 1.3791
H 5.2016 -1.0838 -0.4698
H 2.3790 -2.9279 -1.3201
C 2.1427 -2.0663 -0.7032
C -2.0062 -1.0656 -0.5644
C -1.1612 3.6315 0.3626
H 0.1057 2.2740 -0.6935
H 1.0196 0.2984 0.0903
C -2.2988 3.7566 1.1479
H 4.6852 -2.7399 -0.8012
C -1.0637 -0.1115 -0.1671
H 0.0829 -3.5915 -1.4224
H 2.9174 -0.6315 0.6123
C 0.7232 -1.6915 -0.6604
C 3.1385 -1.4695 -0.0400
C -1.5906 -2.3106 -1.0158
Cl -2.7984 5.3262 1.6818

Rotational constants (GHz): 0.964, 0.195, 0.167